# Isomers, computed (gas phase, 298.15 K, ±1.9 kJ/mol)

## C5H11N3O2

| isomer | enthalpy above the lowest of these (kJ/mol) |
| --- | --- |
| CN(CC(N)=O)C(=O)CN | 0 |
| CN(/C=C/CN)C[N+](=O)[O-] | 412 |
| CN(C)C/C=C\N[N+](=O)[O-] | 460 |

## C3H4N2O2

| isomer | enthalpy above the lowest of these (kJ/mol) |
| --- | --- |
| O=C1CNC(=O)N1 | 0 |
| NC(=O)CN=C=O | 62 |
| N#C[C@H](N)C(=O)O | 113 |
| N#CNCC(=O)O | 124 |
| N=C=NCC(=O)O | 136 |
| COC(=O)C=[N+]=[N-] | 245 |
| N#CCC(=O)NO | 257 |
| [N-]=[N+]=CC(=O)CO | 277 |
| N#CCCON=O | 397 |
| N#CCC[N+](=O)[O-] | 399 |
| C#CNC(=O)NO | 401 |
| C[C@H](C#N)[N+](=O)[O-] | 412 |

## C6H11BO4

| isomer | enthalpy above the lowest of these (kJ/mol) |
| --- | --- |
| CC(=O)CC/C(O)=C/B(O)O | 0 |
| CCCOC(=O)/C=C\B(O)O | 1 |
| CC(=O)C/C=C(\O)CB(O)O | 9 |
| C=C(C)[C@H](O)C(=O)CB(O)O | 42 |
| CC#C[C@H](O)[C@@H](O)CB(O)O | 146 |
| C#CC[C@H](O)[C@@H](O)CB(O)O | 151 |
| CC#CC[C@H](O)[C@H](O)B(O)O | 153 |
| C#CC(CB(O)O)(OC)OC | 239 |